Conformers (computed, gas phase, atoms numbered as in the SMILES, hydrogens last, ±0.4 kJ/mol)

C[C@H]1CCN[C@@H]([Si](C)(C)C)C1:

conformer,shape,ΔE (kJ/mol)
1,N5-C6-Si7-C8 68°; C1 on C2 equatorial; Si7 on C6 equatorial,0.00
2,N5-C6-Si7-C8 -52°,29.16

O=C(O)[C@H]1CN([N+](=O)[O-])CCO1:

conformer,shape,ΔE (kJ/mol)
1,O1-C2-O3-H13 -179°; O1-C2-C4-C5 53°; C5-N6-N7-O8 -25°; hydrogen bond O3-H···O12 1.92 Å,0.00
2,O1-C2-O3-H13 1°; O1-C2-C4-C5 -126°; C5-N6-N7-O8 26°,1.81
3,O1-C2-O3-H13 -1°; O1-C2-C4-C5 10°; C5-N6-N7-O8 -25°,4.77
4,O1-C2-O3-H13 0°; O1-C2-C4-C5 39°; C5-N6-N7-O8 23°,4.96
5,O1-C2-O3-H13 0°; O1-C2-C4-C5 -113°; C5-N6-N7-O8 -24°,5.36

N[C@H]1CCCO[C@@]1(F)C=O:

conformer,shape,ΔE (kJ/mol)
1,H11-N1-C2-C3 168°; O6-C7-C9-O10 140°; N1 on C2 axial; F8 on C7 axial; C9 on C7 equatorial; hydrogen bond N1-H···O10 2.30 Å,0.00
2,H11-N1-C2-C3 70°; O6-C7-C9-O10 -161°; N1 on C2 axial; F8 on C7 axial; C9 on C7 equatorial,2.84
3,H11-N1-C2-C3 177°; O6-C7-C9-O10 108°; N1 on C2 equatorial; F8 on C7 equatorial; C9 on C7 axial,6.53
4,H11-N1-C2-C3 45°; O6-C7-C9-O10 54°; N1 on C2 equatorial; F8 on C7 equatorial; C9 on C7 axial,10.13

O=C(O)[C@H](Br)CO:

conformer,shape,ΔE (kJ/mol)
1,O1-C2-O3-H8 -1°; O1-C2-C4-Br5 111°; C2-C4-C6-O7 -62°; C4-C6-O7-H12 74°; hydrogen bond O7-H···O1 2.28 Å,0.00
2,O1-C2-O3-H8 -3°; O1-C2-C4-Br5 101°; C2-C4-C6-O7 61°; C4-C6-O7-H12 -57°; hydrogen bond O7-H···O1 2.08 Å,5.80
3,O1-C2-O3-H8 -2°; O1-C2-C4-Br5 99°; C2-C4-C6-O7 -177°; C4-C6-O7-H12 -66°,6.69
4,O1-C2-O3-H8 2°; O1-C2-C4-Br5 -106°; C2-C4-C6-O7 -174°; C4-C6-O7-H12 -64°,9.15
5,O1-C2-O3-H8 2°; O1-C2-C4-Br5 8°; C2-C4-C6-O7 55°; C4-C6-O7-H12 60°,10.18

CN[C@](C)(c1ccccc1)c1ccnnc1:

conformer,shape,ΔE (kJ/mol)
1,C1-N2-C3-C4 64°; N2-C3-C5-C6 -63°; N2-C3-C11-C12 -22°,0.00
2,C1-N2-C3-C4 65°; N2-C3-C5-C6 -62°; N2-C3-C11-C12 158°,1.32
3,C1-N2-C3-C4 -65°; N2-C3-C5-C6 -162°; N2-C3-C11-C12 -112°,1.72
4,C1-N2-C3-C4 -65°; N2-C3-C5-C6 -162°; N2-C3-C11-C12 63°,3.15
5,C1-N2-C3-C4 67°; N2-C3-C5-C6 -56°; N2-C3-C11-C12 0°,3.20

COCc1ccc(Oc2ccccc2)o1:

conformer,shape,ΔE (kJ/mol)
1,C1-O2-C3-C4 -68°; O2-C3-C4-C5 109°; C6-C7-O8-C9 -110°; C7-O8-C9-C10 7°,0.00
2,C1-O2-C3-C4 -68°; O2-C3-C4-C5 108°; C6-C7-O8-C9 -9°; C7-O8-C9-C10 115°,3.80
3,C1-O2-C3-C4 66°; O2-C3-C4-C5 -109°; C6-C7-O8-C9 8°; C7-O8-C9-C10 80°,3.91
4,C1-O2-C3-C4 66°; O2-C3-C4-C5 88°; C6-C7-O8-C9 -10°; C7-O8-C9-C10 -66°,5.05
5,C1-O2-C3-C4 65°; O2-C3-C4-C5 84°; C6-C7-O8-C9 10°; C7-O8-C9-C10 -121°,5.17